Conformers of CP(C)[C@@H](Nc1ncnc2c[nH]cc12)[C@@H]1CC[C@H]2[C@H]1CC[C@H]2C#N (computed, gas phase, atoms numbered as in the SMILES, hydrogens last, ±0.1 kcal/mol):

conformer: shape | energy above the lowest (kcal/mol)
- 1: C1-P2-C4-N5 59°; P2-C4-N5-C6 -133°; C4-N5-C6-N7 27°; P2-C4-C15-C16 -67° | 0.00
- 2: C1-P2-C4-N5 -52°; P2-C4-N5-C6 -104°; C4-N5-C6-N7 -1°; P2-C4-C15-C16 171° | 0.49
- 3: C1-P2-C4-N5 66°; P2-C4-N5-C6 -152°; C4-N5-C6-N7 12°; P2-C4-C15-C16 63° | 1.11
- 4: C1-P2-C4-N5 75°; P2-C4-N5-C6 -160°; C4-N5-C6-N7 10°; P2-C4-C15-C16 85° | 1.58